Bond strengths (calculated, isolated molecules, 298.15 K, from a machine-learned potential, ±0.02 eV):

CC(=O)CC(Cl)CO:

bond	radicals formed	bond dissociation enthalpy (eV)
O-H	CC(=O)CC(Cl)C[O] + hydrogen atom, [H]	4.620
C-H	[CH2]C(=O)CC(Cl)CO + hydrogen atom, [H]	4.173
C-H	CC(=O)C[C](Cl)CO + hydrogen atom, [H]	4.170
C-O	[CH2]C(Cl)CC(C)=O + hydroxyl radical, [OH]	4.151
C-H	CC(=O)[CH]C(Cl)CO + hydrogen atom, [H]	4.046
C-H	CC(=O)CC(Cl)[CH]O + hydrogen atom, [H]	3.966
C-C	CC(=O)C[CH]Cl + [CH2]O	3.787
C-C	methyl radical, [CH3] + O=[C]CC(Cl)CO	3.702
C-Cl	CC(=O)C[CH]CO + chlorine atom, [Cl]	3.673
C-C	[CH2]C(C)=O + OC[CH]Cl	3.661
C-C	acetyl radical, C[C]=O + [CH2]C(Cl)CO	3.606

CC(=O)C(O)C(F)F:

bond	radicals formed	bond dissociation enthalpy (eV)
C-F	CC(=O)C(O)[CH]F + fluorine atom, [F]	5.226
O-H	CC(=O)C([O])C(F)F + hydrogen atom, [H]	4.747
C-H	CC(=O)C(O)[C](F)F + hydrogen atom, [H]	4.454
C-H	[CH2]C(=O)C(O)C(F)F + hydrogen atom, [H]	4.175
C-O	CC(=O)[CH]C(F)F + hydroxyl radical, [OH]	3.982
C-C	methyl radical, [CH3] + O=[C]C(O)C(F)F	3.882
C-H	CC(=O)[C](O)C(F)F + hydrogen atom, [H]	3.627
C-C	acetyl radical, C[C]=O + O[CH]C(F)F	3.531
C-C	CC(=O)[CH]O + F[CH]F	3.256